Enthalpies of homolysis of CC(C)(CO)CC=O, computed (gas phase, 298.15 K, ±0.5 kcal/mol)

| bond | radicals formed | enthalpy of homolysis (kcal/mol) |
| --- | --- | --- |
| C-C | C[C](C)CO + [CH2]C=O | 80.5 |
| C-C | [CH2]C(C)(C)CO + [CH]=O | 83.6 |
| C-C | C[C](C)CC=O + [CH2]O | 83.9 |
| C-C | [CH3] + C[C](CO)CC=O | 86.2 |
| C-H | CC(C)(CO)C[C]=O + [H] | 88.8 |
| C-H | CC(C)([CH]C=O)CO + [H] | 89.8 |
| C-H | CC(C)([CH]O)CC=O + [H] | 93.3 |
| C-O | [CH2]C(C)(C)CC=O + [OH] | 95.7 |
| C-H | [CH2]C(C)(CO)CC=O + [H] | 103.0 |
| O-H | CC(C)(C[O])CC=O + [H] | 104.2 |